## Electron affinities of radicals (computed, gas phase, 298.15 K, ±3 kJ/mol)

radical,anion,electron affinity (kJ/mol)
C=CC[N]S(=O)(=O)c1cccc(S)c1,C=CC[N-]S(=O)(=O)c1cccc(S)c1,321.2
C=CCNS(=O)(=O)c1cccc([S])c1,C=CCNS(=O)(=O)c1cccc([S-])c1,281.5
C=CC[N]S(=O)(=O)c1cccc([N+](=O)[O-])c1,C=CC[N-]S(=O)(=O)c1cccc([N+](=O)[O-])c1,347.3
C=Cc1cccc(S(=O)(=O)[N]CC#N)c1,C=Cc1cccc(S(=O)(=O)[N-]CC#N)c1,362.7
C=Cc1cccc(S(=O)(=O)N[CH]C#N)c1,C=Cc1cccc(S(=O)(=O)N[CH-]C#N)c1,202.9